# Computed reaction energies (gas phase, 298.15 K, ±2 kJ/mol)

| reaction | type | heat of reaction (kJ/mol) |
| --- | --- | --- |
| CP(C)(=O)CCl + ClCl (chlorine) ⇌ CP(C)(=O)C(Cl)Cl + Cl (hydrogen chloride) | chlorination of a saturated carbon | -99.0 |
| CP(C)(=O)CCl + O (water) ⇌ CP(C)(=O)CO + Cl (hydrogen chloride) | exchange of chlorine for hydroxyl | 26.5 |